Deprotonation enthalpies (calculated, isolated molecules, 298.15 K, machine-learned potential, ±0.02 eV):

CCC(CC#N)C(C)=O:

ion formed,atom,deprotonation enthalpy (eV)
[CH2-]C(=O)C(CC)CC#N,C,15.335
CC[C-](CC#N)C(C)=O,C,15.395
CCC([CH-]C#N)C(C)=O,C,15.707

CN(C)c1ncc(S(C)(=O)=O)cn1:

ion formed,atom,deprotonation enthalpy (eV)
[CH2-]S(=O)(=O)c1cnc(N(C)C)nc1,C,15.659

O=CCCc1cccc(-c2ccccc2)c1:

ion formed,atom,deprotonation enthalpy (eV)
O=C[CH-]Cc1cccc(-c2ccccc2)c1,C,15.433

C#CCOO:

ion formed,atom,deprotonation enthalpy (eV)
[C-]#CCOO,C,15.868
C#CCO[O-],O,15.869

C=CC(CC(=O)O)OCC=CP(C)C:

ion formed,atom,deprotonation enthalpy (eV)
C=CC(CC(=O)[O-])OCC=CP(C)C,O,14.709
C=CC([CH-]C(=O)O)OCC=CP(C)C,C,15.572

COC(=O)C(N)CO:

ion formed,atom,deprotonation enthalpy (eV)
COC(=O)C(N)C[O-],O,15.855
COC(=O)[C-](N)CO,C,15.901
COC(=O)C([NH-])CO,N,16.324

CSCCCC(N)=O:

ion formed,atom,deprotonation enthalpy (eV)
CSCCCC([NH-])=O,N,15.459
CSCC[CH-]C(N)=O,C,16.035

NC(=O)C1CCN1:

ion formed,atom,deprotonation enthalpy (eV)
[NH-]C(=O)C1CCN1,N,15.485
NC(=O)C1CC[N-]1,N,16.463
NC(=O)[C-]1CCN1,C,16.555

C[Si](C)(C)CN(C=O)CCC#N:

ion formed,atom,deprotonation enthalpy (eV)
C[Si](C)(C)CN(C=O)C[CH-]C#N,C,15.441